Computed conformers (gas phase, atoms numbered as in the SMILES, hydrogens last, ±0.1 kcal/mol)

C#CC[C@](O)(C#N)CC1CCC1:

| conformer | shape | energy above the lowest (kcal/mol) |
| --- | --- | --- |
| 1 | C2-C3-C4-O5 54°; C3-C4-O5-H16 -52°; C3-C4-C8-C9 178°; C4-C8-C9-C10 74° | 0.00 |
| 2 | C2-C3-C4-O5 54°; C3-C4-O5-H16 -52°; C3-C4-C8-C9 63°; C4-C8-C9-C10 -79° | 0.11 |
| 3 | C2-C3-C4-O5 53°; C3-C4-O5-H16 -53°; C3-C4-C8-C9 58°; C4-C8-C9-C10 176° | 0.37 |
| 4 | C2-C3-C4-O5 54°; C3-C4-O5-H16 -52°; C3-C4-C8-C9 178°; C4-C8-C9-C10 83° | 1.34 |
| 5 | C2-C3-C4-O5 179°; C3-C4-O5-H16 -177°; C3-C4-C8-C9 -57°; C4-C8-C9-C10 -171° | 1.61 |

C#CC[C@](O)(C#N)COC(C)=O:

| conformer | shape | energy above the lowest (kcal/mol) |
| --- | --- | --- |
| 1 | C2-C3-C4-O5 175°; C3-C4-O5-H16 164°; C3-C4-C8-O9 149°; C4-C8-O9-C10 68°; C8-O9-C10-C11 -179°; hydrogen bond O5-H···O12 1.85 Å | 0.00 |
| 2 | C2-C3-C4-O5 177°; C3-C4-O5-H16 149°; C3-C4-C8-O9 -61°; C4-C8-O9-C10 -89°; C8-O9-C10-C11 -175°; hydrogen bond O5-H···O12 2.02 Å | 0.49 |
| 3 | C2-C3-C4-O5 177°; C3-C4-O5-H16 150°; C3-C4-C8-O9 -61°; C4-C8-O9-C10 -90°; C8-O9-C10-C11 -174°; hydrogen bond O5-H···O12 2.02 Å | 0.54 |
| 4 | C2-C3-C4-O5 -64°; C3-C4-O5-H16 98°; C3-C4-C8-O9 178°; C4-C8-O9-C10 89°; C8-O9-C10-C11 177°; hydrogen bond O5-H···O12 2.00 Å | 1.54 |
| 5 | C2-C3-C4-O5 55°; C3-C4-O5-H16 -50°; C3-C4-C8-O9 66°; C4-C8-O9-C10 -100°; C8-O9-C10-C11 -178° | 1.67 |